## Geometry of CC(=O)NC(=O)NS, C3H6N2O2S, computed (isolated molecules, Å, at the energy minimum)

Rotational constants (GHz): 3.155, 1.021, 0.780

14
CC(=O)NC(=O)NS
C 0.2429 -0.2419 2.2335
C -0.7197 -0.6757 1.1724
O -1.7381 -1.2865 1.4019
N -0.4375 -0.3587 -0.1608
C 0.6541 0.3076 -0.6694
O 1.5896 0.7239 -0.0242
N 0.6255 0.4811 -2.0453
S -0.5873 0.0331 -3.1153
H -0.1662 -0.5502 3.1892
H 1.2189 -0.6910 2.0673
H 0.3892 0.8348 2.2013
H -1.1363 -0.6859 -0.8120
H 1.4270 0.9787 -2.3953
H -1.3619 1.1308 -3.0435